# Geometry (calculated, gas phase, Å, at the energy minimum)

## O=C(O)c1cccc2cc(S)[nH]c12, C9H7NO2S

20
O=C(O)c1cccc2cc(S)[nH]c12
C 0.39 1.47 -1.89
C -1.00 1.65 1.64
H -1.44 2.38 2.29
C 0.08 -1.98 1.33
H -0.76 3.05 0.02
C -0.82 0.35 2.08
C -0.24 -0.59 1.22
C -0.04 1.13 -0.53
H -1.12 0.07 3.08
C 0.63 -2.36 0.14
H -0.08 -2.63 2.18
S 1.30 -3.91 -0.32
H 0.30 -4.28 -1.14
O 0.15 2.76 -2.22
H 0.48 2.86 -3.13
N 0.67 -1.27 -0.71
O 0.91 0.70 -2.66
H 1.05 -1.24 -1.64
C 0.14 -0.19 -0.08
C -0.61 2.03 0.35

Rotational constants (GHz): 1.166, 0.519, 0.360

## C/C=N/CCC#N, C5H8N2

15
C/C=N/CCC#N
C -1.16 0.28 -0.33
H -1.69 -0.17 -2.34
H 2.72 0.15 1.37
H -2.54 -1.14 -1.11
C -2.16 -0.15 -1.35
H -3.01 0.54 -1.37
N 0.82 -2.36 1.51
C 1.35 -1.40 1.13
H 2.46 -0.36 -0.30
C 1.97 -0.17 0.65
H -1.51 0.34 0.71
H 1.43 1.85 0.20
H 0.38 1.09 1.40
N 0.04 0.56 -0.63
C 0.91 0.93 0.46

Rotational constants (GHz): 4.223, 1.710, 1.307

## C/C=N\CCC#N, C5H8N2

15
C/C=N\CCC#N
C 0.39 -0.75 -1.85
H 2.17 0.31 -1.67
C 1.11 0.46 -1.47
C -1.30 0.44 0.81
C -0.98 -0.87 1.48
C 0.88 0.81 -0.00
H 0.76 1.29 -2.10
N -0.19 -1.72 -2.10
H -0.54 -1.57 0.78
H 1.50 1.67 0.25
H -0.28 -0.73 2.31
N -0.51 1.21 0.17
H -1.89 -1.31 1.88
H -2.32 0.79 0.89
H 1.18 -0.03 0.63

Rotational constants (GHz): 3.747, 2.116, 1.575

## N[C@H](Cc1ccccc1)Cc1ccco1, C13H15NO

30
N[C@H](Cc1ccccc1)Cc1ccco1
H 0.12 1.65 -3.71
H -2.55 -3.52 2.46
H -1.63 -2.88 0.26
H 2.45 -1.98 -0.10
C 0.65 2.08 -2.88
H 1.35 0.10 0.41
H 2.72 -0.20 -1.67
C 1.49 3.53 -1.41
H 1.04 -2.31 0.62
H 0.29 4.31 -3.04
C -2.17 -1.61 3.36
N 1.45 -1.94 -0.22
H -0.84 -1.19 -1.25
C 0.73 3.47 -2.53
C -2.16 -2.52 2.31
C 1.36 1.41 -1.95
H -2.58 -1.88 4.32
C -1.15 0.03 1.91
C -1.64 -2.17 1.07
H -0.81 0.50 -0.73
C -1.13 -0.89 0.86
C -0.51 -0.51 -0.46
O 1.89 2.28 -1.04
H -0.76 1.02 1.75
C -1.67 -0.33 3.15
C 1.02 -0.55 -0.41
H -1.68 0.40 3.95
H 1.25 -0.61 -2.54
H 1.83 4.34 -0.79
C 1.64 -0.03 -1.71

Rotational constants (GHz): 1.277, 0.301, 0.270

## COC(=O)/C=C\[C@H](O)C(C)C, C8H14O3

25
COC(=O)/C=C\[C@H](O)C(C)C
H -2.21 0.79 1.78
H 1.26 -1.49 -0.05
C -0.44 -0.67 0.24
C -2.68 0.13 1.04
C 3.72 2.09 -1.41
H 4.30 1.18 -1.53
C 0.36 0.72 -1.73
H 3.73 2.38 -0.36
C -1.61 -1.88 2.09
O 2.24 0.24 -0.33
C -0.59 0.03 -1.09
H -1.55 -0.06 -1.59
H 4.10 2.89 -2.04
C 1.73 0.89 -1.21
O 2.37 1.88 -1.85
H -1.01 -2.77 1.93
H -3.64 -0.18 1.44
C -1.79 -1.09 0.80
O 0.37 -1.82 0.10
H -1.12 -1.26 2.85
H -2.58 -2.18 2.49
H -2.26 -1.74 0.05
H -2.85 0.71 0.14
H 0.03 0.02 0.95
H 0.16 1.20 -2.68

Rotational constants (GHz): 2.532, 0.507, 0.468

## CN(CBr)C(=O)C[N+](=O)[O-], C4H7BrN2O3

17
CN(CBr)C(=O)C[N+](=O)[O-]
H -1.80 -0.37 -0.66
H 1.90 2.02 -0.65
N 0.63 0.51 0.04
Br -1.21 2.54 -0.72
H -1.18 0.76 1.04
C -0.37 1.33 0.61
H -1.16 -1.81 -1.50
H 2.36 1.31 0.91
O 1.24 -1.34 -1.11
C -1.06 -1.16 -0.64
O -1.72 -3.15 0.37
C 1.96 1.10 -0.08
H 0.06 2.00 1.34
O -1.27 -1.46 1.66
H 2.60 0.39 -0.59
C 0.38 -0.67 -0.59
N -1.38 -2.00 0.56

Rotational constants (GHz): 1.418, 0.539, 0.452